Calculated conformers (gas phase, atoms numbered as in the SMILES, hydrogens last, from a machine-learned potential, ±0.1 kcal/mol)

Cc1ccc(C[C@@H](O)P(C)C)cc1

| conformer | shape | relative energy (kcal/mol) |
| --- | --- | --- |
| 1 | C4-C5-C6-C7 81°; C5-C6-C7-O8 60°; C6-C7-O8-H22 -53°; C6-C7-P9-C10 -175° | 0.00 |
| 2 | C4-C5-C6-C7 81°; C5-C6-C7-O8 -68°; C6-C7-O8-H22 62°; C6-C7-P9-C10 167° | 0.34 |
| 3 | C4-C5-C6-C7 82°; C5-C6-C7-O8 60°; C6-C7-O8-H22 -52°; C6-C7-P9-C10 73° | 0.92 |
| 4 | C4-C5-C6-C7 86°; C5-C6-C7-O8 -59°; C6-C7-O8-H22 59°; C6-C7-P9-C10 67° | 1.06 |
| 5 | C4-C5-C6-C7 75°; C5-C6-C7-O8 -72°; C6-C7-O8-H22 -177°; C6-C7-P9-C10 -86° | 1.48 |

N#C[C@@H](O)CCCO

| conformer | shape | relative energy (kcal/mol) |
| --- | --- | --- |
| 1 | C2-C3-O4-H10 68°; C2-C3-C5-C6 -54°; C3-C5-C6-C7 -73°; C5-C6-C7-O8 73°; C6-C7-O8-H17 176°; hydrogen bond O4-H···O8 1.78 Å | 0.00 |
| 2 | C2-C3-O4-H10 -175°; C2-C3-C5-C6 166°; C3-C5-C6-C7 70°; C5-C6-C7-O8 -75°; C6-C7-O8-H17 -175°; hydrogen bond O4-H···O8 1.80 Å | 1.28 |
| 3 | C2-C3-O4-H10 98°; C2-C3-C5-C6 -45°; C3-C5-C6-C7 -47°; C5-C6-C7-O8 -47°; C6-C7-O8-H17 -62°; hydrogen bond O4-H···O8 1.86 Å | 1.64 |
| 4 | C2-C3-O4-H10 106°; C2-C3-C5-C6 171°; C3-C5-C6-C7 58°; C5-C6-C7-O8 45°; C6-C7-O8-H17 170°; hydrogen bond O4-H···O8 2.02 Å | 2.54 |
| 5 | C2-C3-O4-H10 -59°; C2-C3-C5-C6 -61°; C3-C5-C6-C7 177°; C5-C6-C7-O8 -60°; C6-C7-O8-H17 -67° | 2.82 |

N#C[C@@H](O)COC(F)(F)F

| conformer | shape | relative energy (kcal/mol) |
| --- | --- | --- |
| 1 | C2-C3-O4-H12 67°; C2-C3-C5-O6 -65°; C3-C5-O6-C7 179°; C5-O6-C7-F8 179° | 0.00 |
| 2 | C2-C3-O4-H12 178°; C2-C3-C5-O6 178°; C3-C5-O6-C7 179°; C5-O6-C7-F8 61° | 0.54 |
| 3 | C2-C3-O4-H12 177°; C2-C3-C5-O6 -178°; C3-C5-O6-C7 -104°; C5-O6-C7-F8 177° | 1.03 |
| 4 | C2-C3-O4-H12 -69°; C2-C3-C5-O6 167°; C3-C5-O6-C7 172°; C5-O6-C7-F8 -62° | 1.32 |
| 5 | C2-C3-O4-H12 -55°; C2-C3-C5-O6 65°; C3-C5-O6-C7 -177°; C5-O6-C7-F8 61° | 1.34 |

N#C[C@@H](O)Cc1ccco1

| conformer | shape | relative energy (kcal/mol) |
| --- | --- | --- |
| 1 | C2-C3-O4-H12 75°; C2-C3-C5-C6 -58°; C3-C5-C6-C7 117° | 0.00 |
| 2 | C2-C3-O4-H12 -59°; C2-C3-C5-C6 64°; C3-C5-C6-C7 -109° | 0.93 |
| 3 | C2-C3-O4-H12 168°; C2-C3-C5-C6 172°; C3-C5-C6-C7 -117° | 1.05 |
| 4 | C2-C3-O4-H12 -64°; C2-C3-C5-C6 174°; C3-C5-C6-C7 115° | 1.32 |
| 5 | C2-C3-O4-H12 -54°; C2-C3-C5-C6 62°; C3-C5-C6-C7 95° | 1.98 |